**Bridge cut from gold, Au48, computed**

Root-mean-square spreads of the atoms along three axes (Å): as cut 6.9 × 3.4 × 1.0, relaxed 4.2 × 2.6 × 1.5

Energy released: 29.4 eV, error not measured

As cut (Å):
Au -10.12 0.01 2.01
Au -10.14 -0.02 6.05
Au -10.12 2.05 0.01
Au -10.11 2.04 4.07
Au -10.09 2.02 8.14
Au -8.09 -0.01 -0.03
Au -8.10 -0.00 4.02
Au -8.08 0.01 8.09
Au -8.09 2.04 -2.03
Au -8.13 2.01 1.99
Au -8.06 2.02 6.08
Au -6.07 0.03 2.04
Au -6.07 0.03 6.07
Au -6.07 2.03 -0.03
Au -6.09 2.02 4.06
Au -6.10 2.01 8.11
Au -4.05 -0.03 8.08
Au -4.05 2.03 6.05
Au -2.01 -0.02 6.07
Au -2.00 2.07 8.07
Au 0.05 0.03 0.00
Au -0.02 -0.01 4.01
Au -0.02 -0.00 8.06
Au -0.02 2.02 -2.02
Au 0.00 2.00 2.03
Au -0.04 2.01 6.08
Au 2.02 -0.01 -2.01
Au 2.01 0.01 2.00
Au 2.01 -0.05 6.07
Au 2.03 2.04 0.02
Au 2.00 2.02 4.06
Au 2.02 2.03 8.09
Au 4.07 -0.00 8.09
Au 4.05 1.99 6.06
Au 6.04 -0.01 6.02
Au 6.06 2.01 8.11
Au 8.09 -0.01 -0.01
Au 8.11 -0.03 4.09
Au 8.11 -0.00 8.11
Au 8.08 2.00 -2.04
Au 8.10 2.02 2.04
Au 8.08 2.04 6.06
Au 10.10 0.02 -2.03
Au 10.12 -0.00 2.02
Au 10.17 -0.01 6.04
Au 10.12 2.00 -0.00
Au 10.11 2.03 4.05
Au 10.12 2.04 8.09

Relaxed (Å):
Au -7.03 -0.43 1.88
Au -5.67 -0.64 4.21
Au -7.28 2.00 0.74
Au -6.59 1.85 3.34
Au -6.12 1.45 5.94
Au -4.88 0.69 0.52
Au -4.54 -1.56 1.94
Au -4.17 -0.40 6.38
Au -5.40 3.02 -0.89
Au -4.93 3.37 1.75
Au -4.63 3.42 4.43
Au -2.33 -0.19 1.18
Au -2.88 -1.05 3.99
Au -2.93 2.50 -0.01
Au -3.32 1.52 3.04
Au -3.71 2.38 6.69
Au -2.80 0.51 8.51
Au -1.82 3.14 4.75
Au -1.50 -0.14 6.16
Au -1.20 2.54 7.47
Au 0.30 -0.68 1.38
Au -0.68 0.57 3.65
Au -0.11 0.30 8.54
Au -0.59 1.33 -0.35
Au -1.16 2.83 1.98
Au 0.32 4.24 6.15
Au 1.87 0.35 -0.76
Au 1.83 -0.52 3.65
Au 1.04 0.76 5.90
Au 1.41 2.06 1.36
Au 0.81 3.06 3.80
Au 1.50 2.54 8.00
Au 2.49 -0.02 8.34
Au 2.78 3.27 5.65
Au 3.40 -0.67 5.85
Au 4.18 2.02 7.56
Au 2.91 -1.20 1.23
Au 4.46 -1.21 3.42
Au 5.08 -0.55 8.03
Au 3.93 1.38 0.69
Au 3.41 2.60 3.10
Au 5.27 2.42 5.07
Au 5.58 -0.79 0.90
Au 7.20 -0.94 3.04
Au 6.10 -0.74 5.52
Au 5.81 1.41 2.61
Au 7.70 1.27 4.57
Au 6.80 1.40 7.12